Tautomeric equilibria, computed (isolated molecules, 298.15 K, machine-learned potential, ±3 kJ/mol)

tautomer A,tautomer B,ΔH (A to B) (kJ/mol),ΔG (A to B) (kJ/mol)
CN(CBr)C(O)=CS(C)(=O)=O,CN(CBr)C(=O)CS(C)(=O)=O,-50.0,-54.5
C=C(O)OC(O)=Cc1ccc(N)cc1,CC(=O)OC(=O)Cc1ccc(N)cc1,-170.8,-173.0
C=C(O)OC(=O)Cc1ccc(N)cc1,CC(=O)OC(=O)Cc1ccc(N)cc1,-80.4,-83.3
CC(=O)OC(O)=Cc1ccc(N)cc1,CC(=O)OC(=O)Cc1ccc(N)cc1,-61.2,-61.2
COC(=O)C1CC=C(O)C(C(C)(C)C)C1,COC(=O)C1CCC(=O)C(C(C)(C)C)C1,-46.9,-45.8
COC(O)=C1CC=C(O)C(C(C)(C)C)C1,COC(=O)C1CCC(=O)C(C(C)(C)C)C1,-158.0,-155.7
COC(O)=C1CCC(=O)C(C(C)(C)C)C1,COC(=O)C1CCC(=O)C(C(C)(C)C)C1,-115.4,-111.4
COC(O)=C1CCC(O)=C(C(C)(C)C)C1,COC(=O)C1CCC(=O)C(C(C)(C)C)C1,-165.4,-160.9
C=C(O)Oc1cccc(CCS(C)(=O)=O)c1,CC(=O)Oc1cccc(CCS(C)(=O)=O)c1,-112.3,-110.8